Deprotonation enthalpies (calculated, gas phase, 298.15 K, from a machine-learned potential, ±0.6 kcal/mol)

COC=C(CC(C)=O)C1CC1

ion formed,atom,deprotonation enthalpy (kcal/mol)
COC=C([CH-]C(C)=O)C1CC1,C,357.5
[CH2-]C(=O)CC(=COC)C1CC1,C,365.6

O=[N+]([O-])c1ccc(NC(=S)NS)cc1

ion formed,atom,deprotonation enthalpy (kcal/mol)
O=[N+]([O-])c1ccc(NC(=S)N[S-])cc1,S,313.1
O=[N+]([O-])c1ccc(NC(=S)[N-]S)cc1,N,318.0
O=[N+]([O-])c1ccc([N-]C(=S)NS)cc1,N,323.1

CC1CC(CO)(S(N)(=O)=O)C(F)S1

ion formed,atom,deprotonation enthalpy (kcal/mol)
CC1CC(CO)(S([NH-])(=O)=O)C(F)S1,N,331.6

C[Si](C)(C)CC(N)(S)C#N

ion formed,atom,deprotonation enthalpy (kcal/mol)
C[Si](C)(C)CC(N)([S-])C#N,S,332.3

COC(=O)N1CCC(OC(C)=O)C1

ion formed,atom,deprotonation enthalpy (kcal/mol)
[CH2-]C(=O)OC1CCN(C(=O)OC)C1,C,364.9

CCC(=O)NCF

ion formed,atom,deprotonation enthalpy (kcal/mol)
CCC(=O)[N-]CF,N,352.3
C[CH-]C(=O)NCF,C,369.8

NCc1ccc2nc(Cc3ccccc3)[nH]c2c1

ion formed,atom,deprotonation enthalpy (kcal/mol)
NCc1ccc2nc(Cc3ccccc3)[n-]c2c1,N,337.4
[NH-]Cc1ccc2nc(Cc3ccccc3)[nH]c2c1,N,389.3